Geometry, computed (isolated molecules, Å, at the energy minimum)

26
C7H15NO2Si
C 1.445 -0.554 1.891
H -0.189 -2.315 0.708
H -0.247 -0.629 3.269
H 1.007 1.832 -1.407
O -0.915 0.199 -0.316
O 0.603 0.332 -4.089
H 2.034 0.052 2.575
H 1.739 2.253 -2.972
H 2.218 -2.597 1.290
H 1.826 -2.391 3.009
H -2.656 0.675 -1.311
H -2.674 0.031 1.533
C 0.807 2.064 -2.452
C -1.589 0.901 -1.345
H 0.183 2.956 -2.489
H -0.518 -2.917 2.345
H 1.618 -0.215 0.869
C 0.042 -2.187 1.765
H -1.437 -0.336 -3.020
C -0.078 -0.693 2.191
N -1.099 0.528 -2.628
H -1.093 1.827 1.642
H -1.455 1.974 -1.205
C 0.126 0.903 -3.130
Si -1.260 0.398 1.283
C 1.564 -2.089 1.995

Structure: CC(=O)NCO[SiH2]C1CCC1